Vibrations (computed, gas phase, harmonic):

O=S(=O)(N[C@H]1CCc2[nH]ncc21)[C@H]1C[C@@H]2COCC[C@H]2CN1, C14H22N4O3S

Frequencies (harmonic, cm-1): 16, 24, 35, 63, 70, 92, 102, 174, 178, 200, 208, 228, 258, 273, 286, 303, 330, 337, 358, 391, 412, 442, 464, 486, 497, 498, 506, 511, 530, 582, 610, 622, 665, 676, 690, 719, 728, 784, 788, 812, 855, 868, 891, 909, 912, 922, 947, 958, 966, 975, 1001, 1006, 1020, 1036, 1041, 1076, 1082, 1092, 1119, 1132, 1135, 1144, 1160, 1170, 1180, 1182, 1204, 1218, 1219, 1222, 1243, 1252, 1270, 1276, 1289, 1296, 1309, 1313, 1327, 1334, 1339, 1345, 1349, 1356, 1375, 1383, 1385, 1397, 1408, 1416, 1420, 1427, 1454, 1467, 1483, 1485, 1488, 1502, 1506, 1510, 1513, 1515, 1553, 1616, 2965, 2980, 2982, 2999, 3024, 3032, 3047, 3047, 3057, 3065, 3072, 3077, 3092, 3096, 3097, 3109, 3115, 3123, 3263, 3537, 3552, 3687
Zero-point energy: 10.180 eV
Entropy at 298.15 K (vibrations below 60 cm^-1 counted as 60): 591.8 J/(mol K)
Rotational constants (GHz): 0.453, 0.174, 0.146

O=S(=O)(N[C@H]1CCc2[nH]ncc21)[C@H]1C[C@@H]2COCC[C@@H]2CN1, C14H22N4O3S

Frequencies (harmonic, cm-1): 16, 24, 32, 60, 71, 103, 132, 150, 166, 174, 214, 227, 246, 270, 290, 304, 312, 338, 352, 380, 398, 440, 461, 472, 486, 508, 518, 545, 555, 594, 610, 627, 653, 677, 686, 732, 764, 779, 820, 842, 846, 870, 878, 885, 910, 912, 950, 957, 973, 977, 996, 1002, 1020, 1037, 1044, 1060, 1086, 1090, 1096, 1101, 1133, 1145, 1153, 1160, 1171, 1179, 1185, 1212, 1219, 1224, 1241, 1256, 1266, 1274, 1288, 1290, 1314, 1319, 1323, 1333, 1344, 1345, 1347, 1364, 1371, 1377, 1389, 1392, 1406, 1411, 1415, 1433, 1450, 1464, 1481, 1487, 1491, 1494, 1505, 1506, 1508, 1519, 1555, 1617, 2980, 2990, 3008, 3031, 3033, 3041, 3042, 3049, 3051, 3072, 3080, 3090, 3091, 3093, 3100, 3103, 3110, 3141, 3253, 3486, 3581, 3688
Zero-point energy: 10.178 eV
Entropy at 298.15 K (vibrations below 60 cm^-1 counted as 60): 593.7 J/(mol K)
Rotational constants (GHz): 0.491, 0.140, 0.116